## Reaction enthalpies from bond strengths (computed, gas phase, 298.15 K, bond dissociation enthalpies in kJ/mol, ±3 kJ/mol)

O=CC(F)NC(=O)c1ccccc1 + ammonia (N) → NC(F)C=O + carbamoylbenzene (NC(=O)c1ccccc1); broken C-N in O=CC(F)NC(=O)c1ccccc1 371.0, N-H in ammonia (N) 448.6; formed C-N in NC(F)C=O 349.7, N-H in carbamoylbenzene (NC(=O)c1ccccc1) 461.9; ΔH 819.6 - 811.6 = 8.0 kJ/mol

O=CC(NC(=O)c1ccccc1)C(=O)O + bromine (BrBr) → O=CBr + O=C(NC(Br)C(=O)O)c1ccccc1; broken C-C in O=CC(NC(=O)c1ccccc1)C(=O)O 279.5, Br-Br in bromine (BrBr) 192.5; formed C-Br in O=CBr 283.1, C-Br in O=C(NC(Br)C(=O)O)c1ccccc1 215.7; ΔH 472.0 - 498.8 = -26.8 kJ/mol

BrC(Cc1ccccc1)c1ccccc1 + chloromethane (CCl) → Cc1ccc(CC(Br)c2ccccc2)cc1 + hydrogen chloride (Cl); broken C-H in BrC(Cc1ccccc1)c1ccccc1 472.4, C-Cl in chloromethane (CCl) 349.7; formed C-C in Cc1ccc(CC(Br)c2ccccc2)cc1 432.7, H-Cl in hydrogen chloride (Cl) 431.1; ΔH 822.1 - 863.8 = -41.7 kJ/mol

C#CC(c1ccccc1)C1CO1 + chlorine (ClCl) → C#CC(c1ccc(Cl)cc1)C1CO1 + hydrogen chloride (Cl); broken C-H in C#CC(c1ccccc1)C1CO1 472.3, Cl-Cl in chlorine (ClCl) 242.0; formed C-Cl in C#CC(c1ccc(Cl)cc1)C1CO1 406.6, H-Cl in hydrogen chloride (Cl) 431.1; ΔH 714.3 - 837.7 = -123.4 kJ/mol